**Conformers (computed, isolated molecules, atoms numbered as in the SMILES, hydrogens last, ±0.1 kcal/mol)**

**OB(O)[C@H]1CCC[C@@H]1O**

conformer: shape | energy above the lowest (kcal/mol)
1: H10-O1-B2-O3 -1°; O1-B2-O3-H11 -179°; O1-B2-C4-C5 23°; C7-C8-O9-H20 64°; hydrogen bond O3-H···O9 2.02 Å | 0.00
2: H10-O1-B2-O3 -1°; O1-B2-O3-H11 1°; O1-B2-C4-C5 30°; C7-C8-O9-H20 -175°; hydrogen bond O9-H···O3 2.20 Å | 4.86
3: H10-O1-B2-O3 2°; O1-B2-O3-H11 -1°; O1-B2-C4-C5 -52°; C7-C8-O9-H20 -61° | 6.05
4: H10-O1-B2-O3 0°; O1-B2-O3-H11 0°; O1-B2-C4-C5 67°; C7-C8-O9-H20 -174° | 6.32
5: H10-O1-B2-O3 1°; O1-B2-O3-H11 -1°; O1-B2-C4-C5 -127°; C7-C8-O9-H20 -59° | 6.96

**COc1cc2n[nH]cc2cc1OC(=O)c1[nH]ncc1C**

1: C1-O2-C3-C4 5°; C10-C11-O12-C13 -111°; C11-O12-C13-O14 10°; O12-C13-C15-N16 -176° | 0.00
2: C1-O2-C3-C4 -4°; C10-C11-O12-C13 110°; C11-O12-C13-O14 -10°; O12-C13-C15-N16 -5° | 0.37
3: C1-O2-C3-C4 -4°; C10-C11-O12-C13 111°; C11-O12-C13-O14 -9°; O12-C13-C15-N16 -5° | 0.53

**C[C@H](CCCN)P(C)(C)=O**

1: C1-C2-C3-C4 -57°; C2-C3-C4-C5 -132°; C3-C4-C5-N6 61°; C4-C5-N6-H21 53°; C1-C2-P7-C8 -169° | 0.00
2: C1-C2-C3-C4 103°; C2-C3-C4-C5 67°; C3-C4-C5-N6 55°; C4-C5-N6-H21 162°; C1-C2-P7-C8 -52°; hydrogen bond N6-H···O10 2.16 Å | 0.22
3: C1-C2-C3-C4 60°; C2-C3-C4-C5 170°; C3-C4-C5-N6 -66°; C4-C5-N6-H21 -72°; C1-C2-P7-C8 -176° | 1.75
4: C1-C2-C3-C4 66°; C2-C3-C4-C5 177°; C3-C4-C5-N6 -64°; C4-C5-N6-H21 61°; C1-C2-P7-C8 -60° | 2.01